Proton affinities of OCCCF (computed, gas phase, 298.15 K, from a machine-learned potential, ±1.7 kJ/mol)

ion formed	atom	proton affinity (kJ/mol)
[OH2+]CCCF	O	806